Electron affinities of radicals, calculated (isolated molecules, 298.15 K, ±2 kJ/mol):

{"radical": "C[CH]C(=O)OCC(C)=O", "anion": "C[CH-]C(=O)OCC(C)=O", "electron_affinity_kj_per_mol": 186.3}
{"radical": "CCC(=O)O[CH]C(C)=O", "anion": "CCC(=O)O[CH-]C(C)=O", "electron_affinity_kj_per_mol": 191.1}
{"radical": "[CH2]C(=O)COC(=O)CC", "anion": "[CH2-]C(=O)COC(=O)CC", "electron_affinity_kj_per_mol": 203.7}
{"radical": "N#CC([O])(CC1CCC1)c1cccs1", "anion": "N#CC([O-])(CC1CCC1)c1cccs1", "electron_affinity_kj_per_mol": 315.3}